## Computed vibrations (gas phase, harmonic)

### C=C[C@](O)(C#N)C[SiH3], C5H9NOSi

Harmonic vibrations (cm^-1): 71, 89, 118, 157, 179, 190, 303, 335, 360, 384, 458, 535, 549, 588, 629, 700, 741, 771, 848, 943, 961, 969, 974, 980, 1014, 1049, 1080, 1156, 1234, 1286, 1324, 1360, 1449, 1457, 1687, 2251, 2270, 2281, 2286, 3050, 3108, 3153, 3170, 3249, 3813
Zero-point energy: 79.4 kcal/mol
Entropy at 298.15 K (vibrations below 60 cm^-1 counted as 60): 406.0 J/(mol K)
Rotational constants (GHz): 2.650, 1.173, 1.002

### CC(=O)c1ccc2cc(Cc3nnon3)ccc2c1, C14H11N3O2

Harmonic vibrations (cm^-1): 19, 33, 40, 53, 75, 143, 166, 169, 186, 228, 270, 302, 335, 368, 383, 404, 467, 484, 498, 528, 561, 601, 619, 661, 668, 676, 693, 706, 762, 777, 799, 829, 839, 845, 903, 913, 917, 942, 954, 963, 984, 985, 1002, 1047, 1048, 1079, 1090, 1147, 1172, 1181, 1188, 1216, 1263, 1293, 1309, 1322, 1336, 1372, 1395, 1413, 1425, 1444, 1466, 1478, 1479, 1489, 1517, 1542, 1597, 1623, 1651, 1682, 1743, 3048, 3069, 3119, 3124, 3166, 3171, 3171, 3180, 3187, 3189, 3214
Zero-point energy: 142.1 kcal/mol
Entropy at 298.15 K (vibrations below 60 cm^-1 counted as 60): 527.8 J/(mol K)
Rotational constants (GHz): 1.195, 0.148, 0.142

### FC(F)(F)c1nnc(Cl)c(Br)c1Nc1nnns1, C6HBrClF3N6S

Harmonic vibrations (cm^-1): 30, 39, 49, 59, 75, 105, 134, 175, 212, 219, 230, 275, 283, 293, 348, 395, 436, 475, 493, 525, 541, 553, 579, 584, 633, 642, 653, 664, 695, 745, 779, 827, 876, 938, 973, 1086, 1098, 1149, 1160, 1217, 1238, 1245, 1302, 1318, 1381, 1433, 1494, 1516, 1569, 1600, 3616
Zero-point energy: 55.7 kcal/mol
Entropy at 298.15 K (vibrations below 60 cm^-1 counted as 60): 540.6 J/(mol K)
Rotational constants (GHz): 0.307, 0.280, 0.164

### COC(=O)/C=C\C=C\CO, C7H10O3

Harmonic vibrations (cm^-1): 34, 51, 97, 115, 155, 167, 193, 223, 282, 329, 365, 387, 446, 492, 598, 712, 758, 833, 869, 912, 960, 997, 1035, 1038, 1051, 1106, 1139, 1186, 1198, 1217, 1242, 1260, 1298, 1321, 1371, 1417, 1452, 1482, 1496, 1508, 1511, 1652, 1699, 1770, 3032, 3065, 3096, 3146, 3147, 3151, 3180, 3206, 3209, 3834
Zero-point energy: 102.2 kcal/mol
Entropy at 298.15 K (vibrations below 60 cm^-1 counted as 60): 438.5 J/(mol K)
Rotational constants (GHz): 4.113, 0.447, 0.414

### FC(F)(F)O[C@H]1CN[C@H]2[C@H](CSCN2CNC2CCCCC2)SC1, C15H26F3N3OS2

Harmonic vibrations (cm^-1): 10, 24, 31, 48, 63, 72, 96, 104, 130, 168, 170, 202, 206, 210, 233, 243, 262, 270, 284, 311, 316, 326, 360, 369, 370, 389, 399, 456, 464, 478, 489, 494, 532, 552, 582, 609, 627, 642, 669, 691, 716, 744, 758, 772, 776, 797, 800, 812, 827, 853, 856, 870, 881, 885, 885, 907, 940, 943, 967, 993, 997, 1035, 1040, 1046, 1055, 1086, 1093, 1097, 1103, 1133, 1139, 1144, 1160, 1166, 1177, 1183, 1191, 1201, 1213, 1225, 1234, 1258, 1270, 1272, 1276, 1295, 1298, 1303, 1306, 1315, 1327, 1332, 1357, 1361, 1363, 1369, 1382, 1389, 1392, 1397, 1404, 1406, 1417, 1422, 1428, 1431, 1457, 1468, 1477, 1480, 1485, 1488, 1490, 1494, 1500, 1511, 1513, 1536, 2940, 2969, 3013, 3018, 3022, 3030, 3036, 3039, 3059, 3059, 3064, 3066, 3072, 3074, 3075, 3079, 3082, 3083, 3087, 3088, 3111, 3119, 3145, 3154, 3515, 3576
Zero-point energy: 265.8 kcal/mol
Entropy at 298.15 K (vibrations below 60 cm^-1 counted as 60): 654.9 J/(mol K)
Rotational constants (GHz): 0.211, 0.198, 0.135

### FC(F)(F)O[C@H]1CN[C@H]2[C@@H](CSCN2CNC2CCCCC2)SC1, C15H26F3N3OS2

Harmonic vibrations (cm^-1): 12, 19, 22, 29, 38, 54, 59, 98, 108, 145, 160, 163, 183, 208, 229, 231, 240, 275, 293, 321, 335, 350, 361, 370, 387, 404, 426, 428, 458, 472, 485, 509, 515, 538, 558, 586, 597, 621, 640, 684, 688, 714, 731, 749, 763, 799, 808, 814, 854, 858, 861, 893, 897, 905, 913, 924, 942, 958, 981, 1012, 1033, 1050, 1054, 1065, 1067, 1082, 1087, 1094, 1116, 1124, 1140, 1141, 1174, 1178, 1180, 1190, 1198, 1216, 1221, 1237, 1247, 1265, 1269, 1281, 1284, 1289, 1296, 1306, 1311, 1326, 1328, 1332, 1337, 1341, 1359, 1361, 1371, 1374, 1376, 1386, 1388, 1392, 1396, 1410, 1430, 1440, 1451, 1473, 1484, 1489, 1491, 1492, 1493, 1495, 1499, 1502, 1506, 1513, 2927, 2936, 2959, 3002, 3011, 3012, 3013, 3019, 3024, 3026, 3041, 3060, 3062, 3068, 3076, 3076, 3078, 3082, 3083, 3092, 3098, 3113, 3133, 3145, 3556, 3567
Zero-point energy: 265.0 kcal/mol
Entropy at 298.15 K (vibrations below 60 cm^-1 counted as 60): 671.4 J/(mol K)
Rotational constants (GHz): 0.277, 0.096, 0.076